Reaction thermochemistry, computed (gas phase, 298.15 K, ±0.4 to 0.9 kcal/mol)

reaction: ΔH (kcal/mol)
CCN(C(=O)O)c1ccc(Cl)cc1 + O = CCNc1ccc(Cl)cc1 + O=C(O)O: 4.1
CCN(C(=O)O)c1ccc(Cl)cc1 + CN = CCN(C(=O)NC)c1ccc(Cl)cc1 + O: -5.7
CCN(C(=O)O)c1ccc(F)cc1 + C = CC + CN(C(=O)O)c1ccc(F)cc1: 5.1
CCN(C(=O)O)c1ccc(F)cc1 + O = CCNc1ccc(F)cc1 + O=C(O)O: 5.0
CCN(CCO)C(=O)O + CO = CCN(CCO)C(=O)OC + O: -4.2
CCN(CCO)C(=O)O + CN = CCN(CCO)C(=O)NC + O: -2.8
CCN(CN)C(=O)O + ClCl = NCN(CCCl)C(=O)O + Cl: -28.9
CCN(CN)C(=O)O + CO = CCN(CN)C(=O)OC + O: -4.0
CCNC(=O)O + CO = CCNC(=O)OC + O: -4.1
CCNC(=O)O + O = CCN + O=C(O)O: 9.6
CN(C(=O)O)[Si](C)(C)C + CN = CNC(=O)N(C)[Si](C)(C)C + O: -4.2
CN(C(=O)O)[Si](C)(C)C + CO = COC(=O)N(C)[Si](C)(C)C + O: -4.3
CN(C(=O)O)c1cccs1 + CO = COC(=O)N(C)c1cccs1 + O: -4.4
CN(C(=O)O)c1cccs1 + O[N+](=O)[O-] = CN(C(=O)O)c1sccc1[N+](=O)[O-] + O: -26.2
CN(C)N(C(=O)O)C(=O)O + ClCl = CN(CCl)N(C(=O)O)C(=O)O + Cl: -23.3
CN(C)N(C(=O)O)C(=O)O + O = CN(C)NC(=O)O + O=C(O)O: 4.9
CN(C)N(CCl)C(=O)O + CO = COC(=O)N(CCl)N(C)C + O: -4.7
CN(C)N(CCl)C(=O)O + O = CN(C)NCCl + O=C(O)O: 3.8
CN(C)N(Oc1ccccc1)C(=O)O + ClCl = CN(CCl)N(Oc1ccccc1)C(=O)O + Cl: -28.9
CN(C)N(Oc1ccccc1)C(=O)O + O[N+](=O)[O-] = CN(C)N(Oc1cccc([N+](=O)[O-])c1)C(=O)O + O: -30.3
CN(C)NC(=O)O + ClCl = CN(CCl)NC(=O)O + Cl: -31.9
CN(C)NC(=O)O + CO = COC(=O)NN(C)C + O: -4.0
CNC(=O)O + ClCl = O=C(O)NCCl + Cl: -29.7
CNC(=O)O + O = CN + O=C(O)O: 9.4